Conformers (calculated, gas phase, atoms numbered as in the SMILES, hydrogens last, ±0.1 kcal/mol):

**CN[C@]1(OC(F)(F)F)Cc2conc2[C@@H](Br)N1C#N**

| conformer | shape | energy above the lowest (kcal/mol) |
| --- | --- | --- |
| 1 | C1-N2-C3-O4 70°; N2-C3-O4-C5 39°; C3-O4-C5-F6 161° | 0.00 |
| 2 | C1-N2-C3-O4 -34°; N2-C3-O4-C5 -76°; C3-O4-C5-F6 40° | 1.04 |
| 3 | C1-N2-C3-O4 -176°; N2-C3-O4-C5 -82°; C3-O4-C5-F6 166° | 1.54 |
| 4 | C1-N2-C3-O4 -52°; N2-C3-O4-C5 -76°; C3-O4-C5-F6 -75° | 2.87 |
| 5 | C1-N2-C3-O4 169°; N2-C3-O4-C5 40°; C3-O4-C5-F6 -80° | 3.17 |

**CN[C@]1(OC(F)(F)F)OC[C@H]1S(=O)(=O)Nc1nnns1**

| conformer | shape | energy above the lowest (kcal/mol) |
| --- | --- | --- |
| 1 | C1-N2-C3-O4 -168°; N2-C3-O4-C5 -96°; C3-O4-C5-F6 -75°; C10-C11-S12-O13 -104°; C11-S12-N15-C16 62°; hydrogen bond N15-H···O4 2.26 Å | 0.00 |
| 2 | C1-N2-C3-O4 -45°; N2-C3-O4-C5 -83°; C3-O4-C5-F6 41°; C10-C11-S12-O13 160°; C11-S12-N15-C16 -87° | 0.56 |
| 3 | C1-N2-C3-O4 60°; N2-C3-O4-C5 -123°; C3-O4-C5-F6 59°; C10-C11-S12-O13 35°; C11-S12-N15-C16 74° | 1.44 |
| 4 | C1-N2-C3-O4 -46°; N2-C3-O4-C5 -87°; C3-O4-C5-F6 -80°; C10-C11-S12-O13 -69°; C11-S12-N15-C16 -91° | 4.59 |

**CN[C@]1(OC(F)(F)F)OC[C@@H]1S(=O)(=O)Nc1nnns1**

| conformer | shape | energy above the lowest (kcal/mol) |
| --- | --- | --- |
| 1 | C1-N2-C3-O4 -36°; N2-C3-O4-C5 -82°; C3-O4-C5-F6 -82°; C10-C11-S12-O13 61°; C11-S12-N15-C16 93°; hydrogen bond N15-H···N2 2.15 Å | 0.00 |
| 2 | C1-N2-C3-O4 63°; N2-C3-O4-C5 57°; C3-O4-C5-F6 -81°; C10-C11-S12-O13 -53°; C11-S12-N15-C16 -83°; hydrogen bond N2-H···O13 2.10 Å | 0.63 |
| 3 | C1-N2-C3-O4 -36°; N2-C3-O4-C5 -154°; C3-O4-C5-F6 -48°; C10-C11-S12-O13 64°; C11-S12-N15-C16 94°; hydrogen bond N15-H···N2 2.11 Å | 0.93 |
| 4 | C1-N2-C3-O4 60°; N2-C3-O4-C5 -153°; C3-O4-C5-F6 -49°; C10-C11-S12-O13 76°; C11-S12-N15-C16 98°; hydrogen bond N2-H···O14 2.17 Å | 2.65 |